Tautomers, calculated (gas phase, 298.15 K, machine-learned potential, ±0.4 kcal/mol)

| tautomer A | tautomer B | ΔH (A to B) (kcal/mol) | ΔG (A to B) (kcal/mol) | B at equilibrium (%) |
| --- | --- | --- | --- | --- |
| NCCOC(=O)NCS | NCCOC(O)=NCS | 18.9 | 19.3 | <1 |